# Bond strengths (calculated, gas phase, 298.15 K, some bonds left out, ±2 kJ/mol)

## O=C1CC(c2ccccc2)CCN1Cl

bond	radicals formed	bond dissociation enthalpy (kJ/mol)
C-H	O=C1CC(c2cc[c]cc2)CCN1Cl + [H]	473
C-H	O=C1CC(c2c[c]ccc2)CCN1Cl + [H]	471
C-H	O=C1CC(c2[c]cccc2)CCN1Cl + [H]	469
C-C	O=C1C[CH]CCN1Cl + [c]1ccccc1	427
C-H	O=C1CC(c2ccccc2)[CH]CN1Cl + [H]	421
C-H	O=C1[CH]C(c2ccccc2)CCN1Cl + [H]	395
C-H	O=C1CC(c2ccccc2)C[CH]N1Cl + [H]	391
C-H	O=C1C[C](c2ccccc2)CCN1Cl + [H]	371
Cl-N	O=C1CC(c2ccccc2)CC[N]1 + [Cl]	265

## CP(C)C=NOC(=O)CCl

bond	radicals formed	bond dissociation enthalpy (kJ/mol)
C-H	[CH2]P(C)C=NOC(=O)CCl + [H]	411
C-H	CP(C)C=NOC(=O)[CH]Cl + [H]	384
C-C	CP(C)C=NO[C]=O + [CH2]Cl	352
C-P	C[P]C + [CH]=NOC(=O)CCl	334
C-Cl	[CH2]C(=O)ON=CP(C)C + [Cl]	318
C-P	[CH3] + C[P]C=NOC(=O)CCl	297
C-O	CP(C)C=N[O] + O=[C]CCl	287
N-O	CP(C)C=[N] + [O]C(=O)CCl	202

## CC(C)(C)C(CC(F)(F)F)C(=O)NCC1CC1

bond	radicals formed	bond dissociation enthalpy (kJ/mol)
C-F	CC(C)(C)C(C[C](F)F)C(=O)NCC1CC1 + [F]	533
C-H	CC(C)(C)C(CC(F)(F)F)C(=O)NCC1[CH]C1 + [H]	455
N-H	CC(C)(C)C(CC(F)(F)F)C(=O)[N]CC1CC1 + [H]	449
C-H	CC(C)(C)C(CC(F)(F)F)C(=O)NC[C]1CC1 + [H]	447
C-H	[CH2]C(C)(C)C(CC(F)(F)F)C(=O)NCC1CC1 + [H]	425
C-H	CC(C)(C)C([CH]C(F)(F)F)C(=O)NCC1CC1 + [H]	425
C-C	[CH2]C(C(=O)NCC1CC1)C(C)(C)C + F[C](F)F	423
C-H	CC(C)(C)[C](CC(F)(F)F)C(=O)NCC1CC1 + [H]	414
C-N	CC(C)(C)C([C]=O)CC(F)(F)F + [NH]CC1CC1	413
C-N	CC(C)(C)C(CC(F)(F)F)C([NH])=O + [CH2]C1CC1	396
C-C	[CH2]NC(=O)C(CC(F)(F)F)C(C)(C)C + [CH]1CC1	388
C-H	CC(C)(C)C(CC(F)(F)F)C(=O)N[CH]C1CC1 + [H]	387
C-C	CC(C)(C)[CH]CC(F)(F)F + O=[C]NCC1CC1	363
C-C	CC(C)(C)[CH]C(=O)NCC1CC1 + [CH2]C(F)(F)F	363
C-C	[CH3] + C[C](C)C(CC(F)(F)F)C(=O)NCC1CC1	359
C-C	C[C](C)C + O=C([CH]CC(F)(F)F)NCC1CC1	337

## COC=CCCCO

bond	radicals formed	bond dissociation enthalpy (kJ/mol)
C-H	COC=[C]CCCO + [H]	463
C-H	CO[C]=CCCCO + [H]	457
O-H	COC=CCCC[O] + [H]	443
C-C	[CH]=COC + [CH2]CCO	431
C-O	C[O] + [CH]=CCCCO	425
C-H	COC=CC[CH]CO + [H]	420
C-H	[CH2]OC=CCCCO + [H]	407
C-O	[CH2]CCC=COC + [OH]	400
C-H	COC=CCC[CH]O + [H]	399
C-C	[CH2]CC=COC + [CH2]O	369
C-H	COC=C[CH]CCO + [H]	365
C-C	[CH2]C=COC + [CH2]CO	317
C-O	[CH3] + [O]C=CCCCO	246

## CSCC(=O)CC(F)(F)F

bond	radicals formed	bond dissociation enthalpy (kJ/mol)
C-F	CSCC(=O)C[C](F)F + [F]	529
C-H	CSCC(=O)[CH]C(F)(F)F + [H]	411
C-H	[CH2]SCC(=O)CC(F)(F)F + [H]	397
C-C	[CH2]C(=O)CSC + F[C](F)F	384
C-H	CS[CH]C(=O)CC(F)(F)F + [H]	355
C-C	CSC[C]=O + [CH2]C(F)(F)F	353
C-C	[CH2]SC + O=[C]CC(F)(F)F	324
C-S	[CH3] + O=C(C[S])CC(F)(F)F	316
C-S	C[S] + [CH2]C(=O)CC(F)(F)F	282

## CC(=O)OC=CCC(=O)O

bond	radicals formed	bond dissociation enthalpy (kJ/mol)
C-H	CC(=O)O[C]=CCC(=O)O + [H]	475
C-H	CC(=O)OC=[C]CC(=O)O + [H]	474
O-H	CC(=O)OC=CCC([O])=O + [H]	459
C-O	CC(=O)OC=CC[C]=O + [OH]	458
C-O	CC([O])=O + [CH]=CCC(=O)O	421
C-C	[CH]=COC(C)=O + [CH2]C(=O)O	416
C-H	[CH2]C(=O)OC=CCC(=O)O + [H]	411
C-C	[CH3] + O=[C]OC=CCC(=O)O	400
C-H	CC(=O)OC=C[CH]C(=O)O + [H]	335
C-C	[CH2]C=COC(C)=O + O=[C]O	321
C-O	C[C]=O + [O]C=CCC(=O)O	308